Calculated electron affinities of radicals (isolated molecules, 298.15 K, ±0.02 eV):

{"radical": "C[CH]C(=O)CS", "anion": "C[CH-]C(=O)CS", "electron_affinity_ev": 2.038}
{"radical": "CCC(=O)[CH]S", "anion": "CCC(=O)[CH-]S", "electron_affinity_ev": 1.722}
{"radical": "CCC(=O)C[S]", "anion": "CCC(=O)C[S-]", "electron_affinity_ev": 2.491}
{"radical": "C[CH]C(=O)Cc1ccc(OC)cc1", "anion": "C[CH-]C(=O)Cc1ccc(OC)cc1", "electron_affinity_ev": 1.809}
{"radical": "CCC(=O)[CH]c1ccc(OC)cc1", "anion": "CCC(=O)[CH-]c1ccc(OC)cc1", "electron_affinity_ev": 1.919}
{"radical": "C[CH]C(=O)Cc1ccccc1", "anion": "C[CH-]C(=O)Cc1ccccc1", "electron_affinity_ev": 1.834}
{"radical": "CCC(=O)[CH]c1ccccc1", "anion": "CCC(=O)[CH-]c1ccccc1", "electron_affinity_ev": 2.114}
{"radical": "C[CH]C(=O)Cc1ccco1", "anion": "C[CH-]C(=O)Cc1ccco1", "electron_affinity_ev": 1.849}
{"radical": "CCC(=O)[CH]c1ccco1", "anion": "CCC(=O)[CH-]c1ccco1", "electron_affinity_ev": 1.815}
{"radical": "CC[CH]C(=O)CC", "anion": "CC[CH-]C(=O)CC", "electron_affinity_ev": 1.701}
{"radical": "C[CH]C(=O)CCC", "anion": "C[CH-]C(=O)CCC", "electron_affinity_ev": 1.656}
{"radical": "CC[CH]C(=O)CC#N", "anion": "CC[CH-]C(=O)CC#N", "electron_affinity_ev": 2.293}
{"radical": "CCCC(=O)[CH]C#N", "anion": "CCCC(=O)[CH-]C#N", "electron_affinity_ev": 2.866}
{"radical": "CC[CH]C(=O)CC(=O)OC", "anion": "CC[CH-]C(=O)CC(=O)OC", "electron_affinity_ev": 1.982}
{"radical": "CCCC(=O)[CH]C(=O)OC", "anion": "CCCC(=O)[CH-]C(=O)OC", "electron_affinity_ev": 2.818}
{"radical": "CC[CH]C(=O)CC(N)=O", "anion": "CC[CH-]C(=O)CC(N)=O", "electron_affinity_ev": 2.359}
{"radical": "CCCC(=O)[CH]C(N)=O", "anion": "CCCC(=O)[CH-]C(N)=O", "electron_affinity_ev": 2.843}
{"radical": "CCCC(=O)CC([NH])=O", "anion": "CCCC(=O)CC([NH-])=O", "electron_affinity_ev": 3.211}